## Conformers of C=C(C)[C@H]1CCC=C1c1ccccc1 (computed, gas phase, atoms numbered as in the SMILES, hydrogens last, ±0.4 kJ/mol)

conformer,shape,ΔE (kJ/mol)
1,C1-C2-C4-C5 106°; C7-C8-C9-C10 -150°,0.00
2,C1-C2-C4-C5 -96°; C7-C8-C9-C10 -14°,0.74
3,C1-C2-C4-C5 111°; C7-C8-C9-C10 -14°,1.68
4,C1-C2-C4-C5 -98°; C7-C8-C9-C10 -149°,5.40